# Computed conformers (gas phase, atoms numbered as in the SMILES, hydrogens last, machine-learned potential, ±0.4 kJ/mol)

## CN[C@@H]1NCC[C@@H](C(=O)O[C@@]2(N)CC[C@@]3(Cl)CCN[C@]32SC)O1

conformer: shape, energy above the lowest (kJ/mol)
- 1: C1-N2-C3-N4 180°; C6-C7-C8-O9 106°; C7-C8-O10-C11 176°; C8-O10-C11-N12 -61°; O10-C11-N12-H35 61°, 0.0
- 2: C1-N2-C3-N4 -170°; C6-C7-C8-O9 110°; C7-C8-O10-C11 179°; C8-O10-C11-N12 -61°; O10-C11-N12-H35 59°; hydrogen bond N12-H···O9 2.29 Å, 5.9
- 3: C1-N2-C3-N4 -62°; C6-C7-C8-O9 -33°; C7-C8-O10-C11 -174°; C8-O10-C11-N12 46°; O10-C11-N12-H35 55°; N2 on C3 axial; C8 on C7 equatorial; hydrogen bond N12-H···O9 2.26 Å; hydrogen bond N19-H···O9 2.11 Å, 12.1
- 4: C1-N2-C3-N4 -65°; C6-C7-C8-O9 97°; C7-C8-O10-C11 173°; C8-O10-C11-N12 -59°; O10-C11-N12-H35 60°; hydrogen bond N12-H···O9 2.30 Å, 17.0
- 5: C1-N2-C3-N4 -75°; C6-C7-C8-O9 94°; C7-C8-O10-C11 173°; C8-O10-C11-N12 -60°; O10-C11-N12-H35 60°, 21.0

## CN[C@@H]1NCC[C@@H](C(=O)O[C@]2(N)CC[C@@]3(Cl)CCN[C@]32SC)O1

- 1: C1-N2-C3-N4 -72°; C6-C7-C8-O9 -135°; C7-C8-O10-C11 169°; C8-O10-C11-N12 61°; O10-C11-N12-H35 58°; hydrogen bond N12-H···O9 2.28 Å, 0.0
- 2: C1-N2-C3-N4 -172°; C6-C7-C8-O9 123°; C7-C8-O10-C11 -176°; C8-O10-C11-N12 -62°; O10-C11-N12-H35 -48°, 13.5
- 3: C1-N2-C3-N4 -72°; C6-C7-C8-O9 126°; C7-C8-O10-C11 -176°; C8-O10-C11-N12 58°; O10-C11-N12-H35 163°; N2 on C3 equatorial; C8 on C7 axial; hydrogen bond N12-H···O9 2.29 Å, 16.0
- 4: C1-N2-C3-N4 -63°; C6-C7-C8-O9 123°; C7-C8-O10-C11 -175°; C8-O10-C11-N12 -63°; O10-C11-N12-H35 62°; N2 on C3 axial; C8 on C7 equatorial; hydrogen bond N12-H···O9 2.28 Å; hydrogen bond N19-H···O9 2.11 Å, 18.9
- 5: C1-N2-C3-N4 179°; C6-C7-C8-O9 -99°; C7-C8-O10-C11 -177°; C8-O10-C11-N12 63°; O10-C11-N12-H35 -72°; hydrogen bond N12-H···O9 2.22 Å, 22.6